Conformers, computed (isolated molecules, atoms numbered as in the SMILES, hydrogens last, ±0.4 kJ/mol)

C[C@@H]1CC[C@H]2CCS[C@@]2(N(C)CO)CO1

| conformer | shape | energy above the lowest (kJ/mol) |
| --- | --- | --- |
| 1 | S8-C9-N10-C11 -70°; C9-N10-C12-O13 65°; N10-C12-O13-H34 -86°; hydrogen bond O13-H···O15 2.06 Å | 0.00 |
| 2 | S8-C9-N10-C11 70°; C9-N10-C12-O13 -156°; N10-C12-O13-H34 47° | 9.97 |
| 3 | S8-C9-N10-C11 -169°; C9-N10-C12-O13 -151°; N10-C12-O13-H34 51° | 13.30 |
| 4 | S8-C9-N10-C11 -69°; C9-N10-C12-O13 153°; N10-C12-O13-H34 -54° | 14.80 |
| 5 | S8-C9-N10-C11 163°; C9-N10-C12-O13 62°; N10-C12-O13-H34 -88° | 21.99 |

C=CO[C@@H](/C=C/N)SC

| conformer | shape | energy above the lowest (kJ/mol) |
| --- | --- | --- |
| 1 | C1-C2-O3-C4 178°; C2-O3-C4-C5 170°; O3-C4-C5-C6 7°; C5-C6-N7-H16 19°; O3-C4-S8-C9 -61° | 0.00 |
| 2 | C1-C2-O3-C4 4°; C2-O3-C4-C5 159°; O3-C4-C5-C6 0°; C5-C6-N7-H16 -19°; O3-C4-S8-C9 -64° | 1.26 |
| 3 | C1-C2-O3-C4 175°; C2-O3-C4-C5 -67°; O3-C4-C5-C6 -13°; C5-C6-N7-H16 -151°; O3-C4-S8-C9 60° | 2.94 |
| 4 | C1-C2-O3-C4 -3°; C2-O3-C4-C5 82°; O3-C4-C5-C6 -129°; C5-C6-N7-H16 -17°; O3-C4-S8-C9 59° | 3.57 |
| 5 | C1-C2-O3-C4 167°; C2-O3-C4-C5 -60°; O3-C4-C5-C6 -111°; C5-C6-N7-H16 18°; O3-C4-S8-C9 51° | 4.04 |

CC(C)c1cc(O)ccn1

| conformer | shape | energy above the lowest (kJ/mol) |
| --- | --- | --- |
| 1 | C1-C2-C4-C5 -119°; C5-C6-O7-H19 0° | 0.00 |
| 2 | C1-C2-C4-C5 119°; C5-C6-O7-H19 180° | 0.08 |
| 3 | C1-C2-C4-C5 63°; C5-C6-O7-H19 0° | 3.65 |
| 4 | C1-C2-C4-C5 62°; C5-C6-O7-H19 180° | 3.75 |

O=C(O)CN1C=CC=CC1

| conformer | shape | energy above the lowest (kJ/mol) |
| --- | --- | --- |
| 1 | O1-C2-O3-H11 -1°; O1-C2-C4-N5 -10°; C2-C4-N5-C6 76° | 0.00 |
| 2 | O1-C2-O3-H11 -179°; O1-C2-C4-N5 162°; C2-C4-N5-C6 142° | 0.57 |
| 3 | O1-C2-O3-H11 0°; O1-C2-C4-N5 143°; C2-C4-N5-C6 85° | 3.17 |
| 4 | O1-C2-O3-H11 179°; O1-C2-C4-N5 -157°; C2-C4-N5-C6 -81° | 12.36 |

CC(C)c1cc(CCl)[nH]n1

| conformer | shape | energy above the lowest (kJ/mol) |
| --- | --- | --- |
| 1 | C1-C2-C4-C5 -63°; C5-C6-C7-Cl8 -134° | 0.00 |
| 2 | C1-C2-C4-C5 -61°; C5-C6-C7-Cl8 123° | 0.05 |
| 3 | C1-C2-C4-C5 118°; C5-C6-C7-Cl8 123° | 1.56 |

NBCc1ccc(N)cc1

| conformer | shape | energy above the lowest (kJ/mol) |
| --- | --- | --- |
| 1 | H11-N1-B2-C3 0°; N1-B2-C3-C4 1°; B2-C3-C4-C5 89°; C6-C7-N8-H18 28° | 0.00 |
| 2 | H11-N1-B2-C3 -180°; N1-B2-C3-C4 -1°; B2-C3-C4-C5 -94°; C6-C7-N8-H18 -155° | 0.04 |
| 3 | H11-N1-B2-C3 2°; N1-B2-C3-C4 114°; B2-C3-C4-C5 -84°; C6-C7-N8-H18 156° | 9.28 |
| 4 | H11-N1-B2-C3 -178°; N1-B2-C3-C4 116°; B2-C3-C4-C5 88°; C6-C7-N8-H18 28° | 9.30 |
| 5 | H11-N1-B2-C3 1°; N1-B2-C3-C4 121°; B2-C3-C4-C5 -90°; C6-C7-N8-H18 28° | 9.30 |